**Cactus cut from copper, Cu36, calculated**

Root-mean-square spreads of the atoms along three axes (Å): as cut 3.8 × 2.8 × 1.1, relaxed 2.5 × 2.3 × 1.4

Energy released: 16.5 eV, error not measured

As cut (Å):
Cu -5.41 -1.78 7.18
Cu -5.36 -1.82 10.79
Cu -5.40 -0.00 5.35
Cu -5.38 0.00 8.94
Cu -3.62 -1.81 5.41
Cu -3.57 0.02 7.19
Cu -3.58 -0.04 10.79
Cu -1.78 -1.79 -0.00
Cu -1.76 -1.78 3.56
Cu -1.75 -1.74 7.19
Cu -1.81 -1.78 10.77
Cu -1.78 0.00 -1.81
Cu -1.82 -0.00 1.77
Cu -1.83 0.00 5.41
Cu -1.80 0.01 8.98
Cu -1.81 0.00 12.57
Cu 0.03 -1.80 -1.77
Cu 0.01 -1.81 1.77
Cu -0.02 -1.81 5.41
Cu 0.01 -1.79 8.99
Cu -0.01 -1.80 12.58
Cu 0.00 -0.02 0.02
Cu 0.03 0.01 3.61
Cu 0.01 0.03 7.19
Cu -0.00 0.01 10.80
Cu 0.02 1.79 1.80
Cu -0.00 1.80 5.41
Cu -0.02 1.80 8.98
Cu 1.80 -1.75 3.60
Cu 1.80 -0.02 5.38
Cu 3.58 -1.82 5.33
Cu 3.59 -1.80 8.99
Cu 3.62 -0.00 3.53
Cu 3.57 -0.01 7.17
Cu 5.37 0.01 5.40
Cu 5.36 -0.01 8.99

Relaxed (Å):
Cu -4.08 -1.09 6.78
Cu -3.27 -2.20 8.84
Cu -4.55 0.48 4.96
Cu -5.15 0.99 7.34
Cu -3.38 -1.56 4.38
Cu -2.93 1.36 6.55
Cu -3.28 0.19 8.69
Cu -1.73 -1.05 2.57
Cu -1.31 -2.84 4.23
Cu -2.50 -2.92 6.50
Cu -1.04 -1.70 8.27
Cu -1.70 1.25 1.86
Cu -3.87 0.10 2.59
Cu -1.73 -0.73 5.97
Cu -1.11 1.12 8.21
Cu -1.46 -0.38 10.17
Cu 0.45 -0.03 1.86
Cu 0.33 -2.32 2.36
Cu -0.06 -2.67 6.27
Cu 1.46 -2.19 8.09
Cu 0.43 -2.02 10.25
Cu 0.10 1.55 3.56
Cu 0.12 -0.82 4.34
Cu 0.42 -0.29 6.85
Cu 0.86 0.12 9.26
Cu -2.24 0.85 4.17
Cu -0.61 1.59 5.83
Cu 1.13 1.92 7.50
Cu 1.22 -3.23 4.32
Cu 1.83 0.90 5.25
Cu 2.17 -1.64 5.77
Cu 2.85 -1.22 9.72
Cu 2.31 -0.83 3.45
Cu 2.76 0.11 7.58
Cu 4.00 -0.24 5.43
Cu 3.83 -2.00 7.48

**Gate cut from silver, Ag42**

Root-mean-square spreads of the atoms along three axes (Å): as cut 6.4 × 2.9 × 1.3, relaxed 3.4 × 2.5 × 1.7

Energy released: 16.8 eV, error not measured

As cut (Å):
Ag -12.19 0.03 8.11
Ag -10.16 0.04 6.06
Ag -8.11 -2.03 2.04
Ag -8.12 -2.00 6.09
Ag -8.13 0.00 -0.01
Ag -8.08 -0.01 4.05
Ag -8.12 -0.01 8.08
Ag -8.10 2.01 2.05
Ag -8.11 1.99 6.07
Ag -6.11 -2.06 -0.01
Ag -6.10 -2.02 4.04
Ag -6.06 0.00 -2.02
Ag -6.08 -0.03 2.03
Ag -6.08 -0.00 6.09
Ag -4.10 -2.03 6.08
Ag -4.06 0.02 4.09
Ag -4.07 0.00 8.11
Ag -4.05 2.03 6.08
Ag -2.03 -0.01 6.11
Ag 0.01 -2.03 6.11
Ag -0.04 0.00 4.09
Ag 0.02 0.04 8.10
Ag 0.03 2.01 6.12
Ag 2.06 -0.01 6.08
Ag 4.02 -2.01 6.09
Ag 4.08 0.03 -0.01
Ag 4.08 -0.01 4.05
Ag 4.06 0.02 8.13
Ag 4.06 2.02 6.11
Ag 6.07 -2.04 0.03
Ag 6.09 -2.06 4.06
Ag 6.11 -0.01 -2.03
Ag 6.08 -0.01 2.01
Ag 6.12 -0.00 6.07
Ag 6.10 2.00 -0.00
Ag 6.03 2.05 4.06
Ag 8.13 -2.01 6.08
Ag 8.10 -0.02 -0.02
Ag 8.13 -0.01 4.09
Ag 8.13 0.04 8.13
Ag 8.16 2.02 6.12
Ag 10.17 -0.02 6.10

Relaxed (Å):
Ag (-7.18, -1.44, 6.76); Ag (-6.30, 0.85, 5.57); Ag (-4.60, -2.07, 2.20); Ag (-5.06, -1.64, 5.02); Ag (-3.98, 0.14, 0.60); Ag (-4.80, 0.49, 3.21); Ag (-4.79, -0.70, 7.77); Ag (-3.86, 2.68, 1.74); Ag (-4.65, 2.91, 4.48); Ag (-1.96, -1.64, 1.14); Ag (-2.58, -1.27, 3.77); Ag (-1.96, -0.15, -1.23); Ag (-1.48, 1.28, 1.08); Ag (-3.62, 0.78, 5.86); Ag (-2.70, -2.01, 6.48); Ag (-2.22, 1.71, 3.67); Ag (-2.14, 0.30, 8.14); Ag (-1.58, 2.61, 6.38); Ag (-1.00, 0.04, 5.62); Ag (-0.39, -2.67, 4.84); Ag (-0.04, -0.20, 3.09); Ag (-0.20, -1.67, 7.65); Ag (0.31, 2.38, 4.38); Ag (0.94, 1.27, 7.11); Ag (1.71, -3.46, 6.61); Ag (0.40, -0.56, 0.17); Ag (1.60, -0.92, 5.58); Ag (2.39, -1.11, 8.30); Ag (2.67, 3.09, 5.75); Ag (0.39, -2.71, 2.14); Ag (2.52, -2.82, 3.94); Ag (2.80, 0.67, -0.40); Ag (2.54, -0.92, 1.89); Ag (3.72, 0.72, 6.69); Ag (1.29, 1.75, 1.65); Ag (2.55, 1.03, 3.99); Ag (4.10, -2.10, 6.25); Ag (4.24, 1.29, 1.87); Ag (4.55, -0.81, 3.85); Ag (5.11, -0.85, 8.51); Ag (5.08, 1.89, 4.54); Ag (6.19, -0.24, 6.02)

**Snowman cut from silicon, H36Si30, heated, 1.5 ps at each temperature**

{"temperature (K)": "300", "bonds left from before heating": "100%", "pieces": "1", "outcome": "holds its shape"}
{"temperature (K)": "700", "bonds left from before heating": "100%", "pieces": "1", "outcome": "holds its shape"}
{"temperature (K)": "1100", "bonds left from before heating": "100%", "pieces": "1", "outcome": "holds its shape"}
{"temperature (K)": "1600", "bonds left from before heating": "100%", "pieces": "1", "outcome": "holds its shape"}
{"temperature (K)": "2200", "bonds left from before heating": "100%", "pieces": "1", "outcome": "holds its shape"}

**Stool cut from potassium bromide, K18Br18**

Root-mean-square spreads of the atoms along three axes (Å): as cut 4.5 × 4.2 × 3.6, relaxed 4.3 × 2.9 × 2.4

Energy released: 10.6 eV, ±2%

As cut (Å):
Br (-6.39, -3.20, -6.42); K (-6.40, -3.21, -3.21); Br (-6.40, -3.18, -0.02); K (-6.40, -3.23, 3.19); Br (-6.43, 0.01, 3.18); Br (-6.41, 3.21, -6.41); K (-6.42, 3.20, -3.22); Br (-6.39, 3.21, -0.01); K (-6.35, 3.16, 3.19); Br (-6.40, 6.39, -9.59); K (-6.39, 6.38, -6.42); Br (-6.40, 6.42, -3.22); K (-6.42, 6.40, -0.00); K (-3.22, -3.18, -6.39); Br (-3.23, -3.21, -3.18); K (-3.19, -3.16, 0.00); Br (-3.21, -3.19, 3.19); K (-3.21, -0.02, 3.18); Br (-3.20, 3.22, 3.20); K (-0.01, -3.20, 3.21); Br (0.02, 0.01, 3.22); K (0.03, 3.22, 3.23); Br (3.18, -3.25, -9.57); K (3.16, -3.23, -6.40); Br (3.21, -3.23, -3.18); K (3.18, -3.21, -0.02); Br (3.19, -3.17, 3.22); K (3.22, 0.00, 3.21); K (3.21, 3.21, -6.38); Br (3.20, 3.20, -3.20); K (3.24, 3.21, 0.01); Br (3.19, 3.21, 3.21); K (3.18, 6.37, -9.57); Br (3.20, 6.37, -6.41); K (3.19, 6.39, -3.19); Br (3.22, 6.38, -0.02)

Relaxed (Å):
Br -6.14 -2.63 -6.49
K -6.05 -2.20 -3.52
Br -5.88 -1.47 -0.40
K -6.06 -2.19 2.65
Br -6.29 0.54 3.98
Br -3.10 1.78 -6.90
K -2.69 1.58 -3.79
Br -2.27 1.41 -0.61
K -4.87 1.22 1.24
Br -2.95 7.42 -8.54
K -3.03 4.94 -6.69
Br -2.79 4.78 -3.49
K -2.54 4.60 -0.37
K -3.34 -1.45 -7.01
Br -2.93 -1.63 -3.70
K -2.66 -1.75 -0.58
Br -3.00 -1.42 2.60
K -3.28 1.12 4.69
Br -3.09 3.59 2.62
K 0.11 -1.26 2.60
Br -0.09 1.07 4.88
K 0.04 3.16 2.45
Br -0.12 -1.58 -7.17
K 0.19 -1.72 -4.10
Br 0.66 -1.87 -0.74
K 3.44 -1.83 0.73
Br 2.82 -2.61 3.63
K 2.90 0.25 4.78
K 0.02 1.54 -7.22
Br 0.61 1.47 -4.06
K 0.88 1.39 -0.98
Br 2.51 1.05 1.73
K -0.03 7.11 -8.80
Br 0.37 4.76 -6.87
K 0.36 4.65 -3.68
Br 0.61 4.52 -0.43